Geometry (calculated, gas phase, Å, at the energy minimum):

36
C10H21N3O2
H 1.7868 -0.4412 0.2417
N 1.9245 0.3444 -2.1333
H -0.3553 -0.5299 -2.4954
H 2.7658 0.8520 -1.8827
H 3.8105 1.0461 0.5265
O -1.8293 -1.2501 1.6484
H 0.9514 -3.3233 3.2210
H -3.1583 -0.2192 -2.0768
C -2.6486 0.5688 -2.6287
H -2.8495 -0.3374 0.0950
H 1.7114 0.5846 -3.0939
H -3.3708 1.3595 -2.8215
N 3.1926 1.8263 0.3382
C 0.1388 -2.6052 3.1716
H -0.8175 1.0274 0.8099
H -1.1450 1.8886 -2.3162
C -2.1068 -1.1250 0.2295
C 0.8512 0.7959 -1.2539
N -1.5463 1.0944 -1.8356
C -0.5392 -0.7283 1.9554
C -0.7713 -0.7434 -0.3647
H 1.2982 2.4919 0.8844
H 0.6885 1.8829 -1.3155
C -0.2082 0.1182 0.7533
C -0.5009 0.1022 -1.6093
H 1.9594 1.3197 2.0229
C 1.8877 1.5753 0.9594
H -2.3247 0.1440 -3.5875
H -0.8059 -3.1261 3.0196
H -0.6437 -0.1966 2.9058
O 0.4196 -1.7373 2.0894
H 3.6288 2.6405 0.7494
C 1.1692 0.4614 0.2264
H -0.1462 -1.6376 -0.4292
H -2.5078 -2.0762 -0.1154
H 0.0908 -2.0474 4.1116
SMILES: CN[C@H]1[C@H](N)[C@@H](CN)[C@@H]2[C@H](OC)OC[C@@H]12